## Bond strengths, calculated (isolated molecules, 298.15 K, from a machine-learned potential, ±0.8 kcal/mol)

### C(=CC12CCCCC1CCCC2)C1CCCCN1

{"bond": "C-H", "radicals_formed": "C(=CC12CCCCC1CCCC2)[C]1CCCCN1 + [H]", "bond_dissociation_enthalpy_kcal_per_mol": 81.0}
{"bond": "C-H", "radicals_formed": "[CH]1CCCC(C=CC23CCCCC2CCCC3)N1 + [H]", "bond_dissociation_enthalpy_kcal_per_mol": 90.8}
{"bond": "C-C", "radicals_formed": "[CH]=CC12CCCCC1CCCC2 + [CH]1CCCCN1", "bond_dissociation_enthalpy_kcal_per_mol": 91.9}
{"bond": "N-H", "radicals_formed": "C(=CC12CCCCC1CCCC2)C1CCCC[N]1 + [H]", "bond_dissociation_enthalpy_kcal_per_mol": 93.4}
{"bond": "C-C", "radicals_formed": "[CH]=CC1CCCCN1 + C1CCC2CCCC[C]2C1", "bond_dissociation_enthalpy_kcal_per_mol": 94.2}
{"bond": "C-H", "radicals_formed": "C(=CC12CCCC[C]1CCCC2)C1CCCCN1 + [H]", "bond_dissociation_enthalpy_kcal_per_mol": 97.0}
{"bond": "C-H", "radicals_formed": "[CH]1CCCC2(C=CC3CCCCN3)CCCCC12 + [H]", "bond_dissociation_enthalpy_kcal_per_mol": 98.0}
{"bond": "C-H", "radicals_formed": "[CH]1CCCC2CCCCC12C=CC1CCCCN1 + [H]", "bond_dissociation_enthalpy_kcal_per_mol": 98.2}
{"bond": "C-H", "radicals_formed": "[CH]1CCC2CCCCC2(C=CC2CCCCN2)C1 + [H]", "bond_dissociation_enthalpy_kcal_per_mol": 98.4}
{"bond": "C-H", "radicals_formed": "[CH]1CCNC(C=CC23CCCCC2CCCC3)C1 + [H]", "bond_dissociation_enthalpy_kcal_per_mol": 98.6}
{"bond": "C-H", "radicals_formed": "[CH]1CCC2(C=CC3CCCCN3)CCCCC2C1 + [H]", "bond_dissociation_enthalpy_kcal_per_mol": 98.8}
{"bond": "C-H", "radicals_formed": "[CH]1CCCNC1C=CC12CCCCC1CCCC2 + [H]", "bond_dissociation_enthalpy_kcal_per_mol": 99.6}
{"bond": "C-H", "radicals_formed": "[CH]1CCC(C=CC23CCCCC2CCCC3)NC1 + [H]", "bond_dissociation_enthalpy_kcal_per_mol": 100.2}
{"bond": "C-H", "radicals_formed": "[C](=CC1CCCCN1)C12CCCCC1CCCC2 + [H]", "bond_dissociation_enthalpy_kcal_per_mol": 104.7}
{"bond": "C-H", "radicals_formed": "[C](=CC12CCCCC1CCCC2)C1CCCCN1 + [H]", "bond_dissociation_enthalpy_kcal_per_mol": 106.0}

### C(=CC12CCCCCC1CCCOC2)n1nnc2c1CCNC2

{"bond": "C-H", "radicals_formed": "[CH]1NCCc2c1nnn2C=CC12CCCCCC1CCCOC2 + [H]", "bond_dissociation_enthalpy_kcal_per_mol": 84.6}
{"bond": "C-H", "radicals_formed": "[CH]1CNCc2nnn(C=CC34CCCCCC3CCCOC4)c21 + [H]", "bond_dissociation_enthalpy_kcal_per_mol": 88.5}
{"bond": "C-H", "radicals_formed": "C(=CC12CCCCC[C]1CCCOC2)n1nnc2c1CCNC2 + [H]", "bond_dissociation_enthalpy_kcal_per_mol": 92.6}
{"bond": "C-C", "radicals_formed": "[CH]=Cn1nnc2c1CCNC2 + C1CC[C]2COCCCC2CC1", "bond_dissociation_enthalpy_kcal_per_mol": 93.4}
{"bond": "C-H", "radicals_formed": "[CH]1CCCCC2(C=Cn3nnc4c3CCNC4)COCCCC12 + [H]", "bond_dissociation_enthalpy_kcal_per_mol": 95.3}
{"bond": "C-H", "radicals_formed": "[CH]1Cc2c(nnn2C=CC23CCCCCC2CCCOC3)CN1 + [H]", "bond_dissociation_enthalpy_kcal_per_mol": 95.5}
{"bond": "C-H", "radicals_formed": "[CH]1OCCCC2CCCCCC12C=Cn1nnc2c1CCNC2 + [H]", "bond_dissociation_enthalpy_kcal_per_mol": 95.7}
{"bond": "C-H", "radicals_formed": "[CH]1CCCC2(C=Cn3nnc4c3CCNC4)COCCCC2C1 + [H]", "bond_dissociation_enthalpy_kcal_per_mol": 95.9}
{"bond": "C-H", "radicals_formed": "[CH]1CCC2CCCOCC2(C=Cn2nnc3c2CCNC3)CC1 + [H]", "bond_dissociation_enthalpy_kcal_per_mol": 96.7}
{"bond": "C-H", "radicals_formed": "[CH]1CCCC2CCCOCC2(C=Cn2nnc3c2CCNC3)C1 + [H]", "bond_dissociation_enthalpy_kcal_per_mol": 97.2}
{"bond": "C-H", "radicals_formed": "[CH]1CCOCC2(C=Cn3nnc4c3CCNC4)CCCCCC12 + [H]", "bond_dissociation_enthalpy_kcal_per_mol": 97.5}
{"bond": "C-H", "radicals_formed": "[CH]1CCC2CCCCCC2(C=Cn2nnc3c2CCNC3)CO1 + [H]", "bond_dissociation_enthalpy_kcal_per_mol": 97.6}
{"bond": "C-H", "radicals_formed": "[CH]1CCCCC2CCCOCC12C=Cn1nnc2c1CCNC2 + [H]", "bond_dissociation_enthalpy_kcal_per_mol": 98.4}
{"bond": "C-H", "radicals_formed": "[CH]1COCC2(C=Cn3nnc4c3CCNC4)CCCCCC2C1 + [H]", "bond_dissociation_enthalpy_kcal_per_mol": 98.5}
{"bond": "N-H", "radicals_formed": "C(=CC12CCCCCC1CCCOC2)n1nnc2c1CC[N]C2 + [H]", "bond_dissociation_enthalpy_kcal_per_mol": 99.4}
{"bond": "C-N", "radicals_formed": "[CH]=CC12CCCCCC1CCCOC2 + C1CC2=C(CN1)N=N[N]2", "bond_dissociation_enthalpy_kcal_per_mol": 102.9}
{"bond": "C-H", "radicals_formed": "[C](=Cn1nnc2c1CCNC2)C12CCCCCC1CCCOC2 + [H]", "bond_dissociation_enthalpy_kcal_per_mol": 106.4}
{"bond": "C-H", "radicals_formed": "[C](=CC12CCCCCC1CCCOC2)n1nnc2c1CCNC2 + [H]", "bond_dissociation_enthalpy_kcal_per_mol": 109.3}

### C(=CC12COCCC1CCCO2)c1ccc(CCCC2CC2)cc1

{"bond": "C-C", "radicals_formed": "[CH2]c1ccc(C=CC23COCCC2CCCO3)cc1 + [CH2]CC1CC1", "bond_dissociation_enthalpy_kcal_per_mol": 77.7}
{"bond": "C-C", "radicals_formed": "[CH2]Cc1ccc(C=CC23COCCC2CCCO3)cc1 + [CH2]C1CC1", "bond_dissociation_enthalpy_kcal_per_mol": 87.8}
{"bond": "C-H", "radicals_formed": "[CH](CCC1CC1)c1ccc(C=CC23COCCC2CCCO3)cc1 + [H]", "bond_dissociation_enthalpy_kcal_per_mol": 91.5}
{"bond": "C-H", "radicals_formed": "[CH]1CC2CCCOC2(C=Cc2ccc(CCCC3CC3)cc2)CO1 + [H]", "bond_dissociation_enthalpy_kcal_per_mol": 96.5}
{"bond": "C-C", "radicals_formed": "[CH]=Cc1ccc(CCCC2CC2)cc1 + C1CO[C]2COCCC2C1", "bond_dissociation_enthalpy_kcal_per_mol": 96.6}
{"bond": "C-H", "radicals_formed": "C(=CC12COCC[C]1CCCO2)c1ccc(CCCC2CC2)cc1 + [H]", "bond_dissociation_enthalpy_kcal_per_mol": 97.2}
{"bond": "C-H", "radicals_formed": "[CH]1CCC2CCOCC2(C=Cc2ccc(CCCC3CC3)cc2)O1 + [H]", "bond_dissociation_enthalpy_kcal_per_mol": 97.3}
{"bond": "C-H", "radicals_formed": "[CH]1OCCC2CCCOC12C=Cc1ccc(CCCC2CC2)cc1 + [H]", "bond_dissociation_enthalpy_kcal_per_mol": 97.6}
{"bond": "C-H", "radicals_formed": "[CH]1CCOC2(C=Cc3ccc(CCCC4CC4)cc3)COCCC12 + [H]", "bond_dissociation_enthalpy_kcal_per_mol": 99.9}
{"bond": "C-H", "radicals_formed": "[CH]1COC2(C=Cc3ccc(CCCC4CC4)cc3)COCCC2C1 + [H]", "bond_dissociation_enthalpy_kcal_per_mol": 100.9}
{"bond": "C-H", "radicals_formed": "[CH](CCc1ccc(C=CC23COCCC2CCCO3)cc1)C1CC1 + [H]", "bond_dissociation_enthalpy_kcal_per_mol": 101.1}
{"bond": "C-H", "radicals_formed": "[CH]1COCC2(C=Cc3ccc(CCCC4CC4)cc3)OCCCC12 + [H]", "bond_dissociation_enthalpy_kcal_per_mol": 101.1}
{"bond": "C-H", "radicals_formed": "[C](=CC12COCCC1CCCO2)c1ccc(CCCC2CC2)cc1 + [H]", "bond_dissociation_enthalpy_kcal_per_mol": 102.3}
{"bond": "C-C", "radicals_formed": "[CH2]CCc1ccc(C=CC23COCCC2CCCO3)cc1 + [CH]1CC1", "bond_dissociation_enthalpy_kcal_per_mol": 102.5}
{"bond": "C-C", "radicals_formed": "[c]1ccc(C=CC23COCCC2CCCO3)cc1 + [CH2]CCC1CC1", "bond_dissociation_enthalpy_kcal_per_mol": 104.2}
{"bond": "C-H", "radicals_formed": "[CH](Cc1ccc(C=CC23COCCC2CCCO3)cc1)CC1CC1 + [H]", "bond_dissociation_enthalpy_kcal_per_mol": 104.4}
{"bond": "C-H", "radicals_formed": "[C](=Cc1ccc(CCCC2CC2)cc1)C12COCCC1CCCO2 + [H]", "bond_dissociation_enthalpy_kcal_per_mol": 109.0}
{"bond": "C-H", "radicals_formed": "[CH]1CC1CCCc1ccc(C=CC23COCCC2CCCO3)cc1 + [H]", "bond_dissociation_enthalpy_kcal_per_mol": 110.1}
{"bond": "C-H", "radicals_formed": "C(=CC12COCCC1CCCO2)c1ccc(CCC[C]2CC2)cc1 + [H]", "bond_dissociation_enthalpy_kcal_per_mol": 110.5}
{"bond": "C-H", "radicals_formed": "[c]1cc(CCCC2CC2)ccc1C=CC12COCCC1CCCO2 + [H]", "bond_dissociation_enthalpy_kcal_per_mol": 112.4}
{"bond": "C-H", "radicals_formed": "[c]1cc(C=CC23COCCC2CCCO3)ccc1CCCC1CC1 + [H]", "bond_dissociation_enthalpy_kcal_per_mol": 118.0}
{"bond": "C-C", "radicals_formed": "[CH]=CC12COCCC1CCCO2 + [c]1ccc(CCCC2CC2)cc1", "bond_dissociation_enthalpy_kcal_per_mol": 118.2}